## Enthalpies of isomers (calculated, isolated molecules, 298.15 K)

### C14H29N3O (±0.012 eV)

isomer	relative enthalpy (eV)
CC[C@H]1CC[C@H]([C@@H](O)[C@@H]2CCCCN2)CN[C@H]1N	0.244
CC[C@H]1CC[C@H]([C@H](O)[C@@H]2CCCCN2)CN[C@@H]1N	0.000
CC[C@H]1CC[C@H]([C@@H](O)[C@@H]2CCCCN2)CN[C@@H]1N	0.021

### C5H8OS (±0.007 eV)

isomer	relative enthalpy (eV)
C[C@H](C=O)/C=C\S	0.000
C[C@H](C=O)/C=C/S	0.028

### C8H15NOS (±0.02 eV)

isomer	relative enthalpy (eV)
C=C[C@H](CN)S/C=C/COC	2.490
CC(=O)NCC(=S)C(C)(C)C	0.332
CC(=O)NC(=S)CC(C)(C)C	0.000
C=C[C@H](S/C=C/OC)N(C)C	2.820

### C8H6F3NO3 (±0.03 eV)

isomer	relative enthalpy (eV)
O=C(O)Cc1ncccc1OC(F)(F)F	0.000
COC(=O)c1cccnc1OC(F)(F)F	0.404
O=[N+]([O-])OCc1ccc(C(F)(F)F)cc1	4.198
O=C(O)ONc1c(F)cccc1C(F)F	1.868

### C13H18O4 (±0.03 eV)

isomer	relative enthalpy (eV)
C[C@H]1CC[C@H]2OCO[C@H]2[C@@H]1OCc1ccoc1	1.552
COc1ccc(CC(=O)O[C@H](C)CCO)cc1	0.000
C[C@H](COc1ccccc1)OC(=O)CCCO	0.049

### C14H25N4P (±0.013 eV)

isomer	relative enthalpy (eV)
CP(C)[C@H](Nc1nnc[nH]1)[C@H]1CC[C@@H]2CCC[C@@H]2C1	0.000
CP(C)[C@H](Nc1nnc[nH]1)[C@H]1CC[C@H]2CCC[C@@H]2C1	0.113
CP(C)[C@H](Nc1nnc[nH]1)[C@@H]1CC[C@H]2CCC[C@H]2C1	0.061
CP(C)[C@H](Nc1nnc[nH]1)[C@H]1CC[C@@H]2CCC[C@H]2C1	0.037

### C3H5F3O2Si (±0.008 eV)

isomer	relative enthalpy (eV)
FC(F)(F)O[C@H]1O[C@H]1[SiH3]	0.001
FC(F)(F)O[C@H]1O[C@@H]1[SiH3]	0.000

### C13H22N3O2PS (±0.04 eV)

isomer	relative enthalpy (eV)
CP(C)c1nc(CN)ccc1NS(=O)(=O)C1CCCC1	0.449
CCO[C@H]1c2ncsc2C[C@](C)(C(N)=O)[C@@]1(N)P(C)C	0.000
CCOc1nnccc1S[C@H]1CNC[C@H](OP(C)C)C1	1.341